Geometry, computed (isolated molecules, Å, at the energy minimum)

26
C10H12BrNO2
C 1.505 0.827 -2.740
C -2.348 0.507 2.751
H -4.287 0.818 1.878
H 2.702 -0.370 0.816
H 0.722 -1.814 0.315
C -2.942 -0.157 0.518
H -2.612 0.957 3.698
C 1.885 0.077 -1.484
H -1.391 -1.108 -0.620
C -1.659 -0.661 0.328
H 2.827 -0.261 -3.778
H -3.667 -0.223 -0.281
H 1.611 0.806 1.594
O 2.555 -0.923 -1.498
H 1.232 1.855 -2.543
H 1.036 -1.614 2.031
C 1.686 0.016 0.852
H 2.252 1.072 -4.600
H -0.342 0.061 3.358
O 1.398 0.674 -0.399
C -1.069 0.003 2.556
N 2.504 0.693 -3.702
C 0.691 -1.095 1.134
Br -0.290 0.018 -3.257
C -0.709 -0.586 1.343
C -3.290 0.428 1.729

Structure: N[C@@H](Br)C(=O)OCCc1ccccc1